Calculated positions (pm), relaxed molecules. Atoms in the order of the SMILES, hydrogens last

C1: at (134.6, -171.0, 164.1)
Si2: at (-24.0, -169.2, 65.1)
C3: at (-47.0, -334.6, -18.9)
C4: at (-168.2, -135.0, 178.8)
C5: at (-17.9, -34.0, -67.6)
C6: at (95.7, -56.5, -168.5)
C7: at (104.4, 52.2, -274.9)
O8: at (-18.3, 70.6, -343.9)
C9: at (-17.2, 102.8, -4.6)
C10: at (-135.2, 177.0, 4.9)
C11: at (-137.3, 302.2, 65.5)
C12: at (-20.5, 356.1, 118.0)
C13: at (98.0, 283.8, 109.0)
C14: at (99.6, 158.7, 48.5)
H15: at (149.7, -77.0, 217.3)
H16: at (131.3, -250.9, 238.4)
H17: at (221.7, -188.6, 100.8)
H18: at (-136.3, -334.9, -81.6)
H19: at (38.3, -360.0, -82.0)
H20: at (-58.1, -413.8, 55.2)
H21: at (-262.6, -134.2, 124.1)
H22: at (-157.2, -38.3, 227.9)
H23: at (-175.2, -211.6, 256.2)
H24: at (-112.5, -44.6, -122.1)
H25: at (80.1, -152.6, -217.9)
H26: at (192.5, -62.4, -117.9)
H27: at (137.1, 146.4, -229.9)
H28: at (177.6, 24.1, -350.4)
H29: at (-76.8, 120.0, -286.2)
H30: at (-226.9, 135.5, -35.4)
H31: at (-230.1, 357.4, 71.3)
H32: at (-21.6, 453.4, 164.9)
H33: at (189.6, 324.9, 149.1)
H34: at (192.7, 104.0, 42.3)

Bonds of each atom but hydrogen, with their lengths:
C1: Si2 187.0, H15 109.1, H16 109.2, H17 109.1
Si2: C1 187.0, C3 186.9, C4 186.8, C5 189.5
C3: Si2 186.9, H18 109.1, H19 109.1, H20 109.0
C4: Si2 186.8, H21 109.1, H22 109.0, H23 109.1
C5: Si2 189.5, C6 153.6, C9 150.6, H24 109.7
C6: C5 153.6, C7 152.4, H25 109.2, H26 109.4
C7: C6 152.4, O8 142.0, H27 109.4, H28 108.8
O8: C7 142.0, H29 95.9
C9: C5 150.6, C10 139.7, C14 140.0
C10: C9 139.7, C11 139.1, H30 108.4
C11: C10 139.1, C12 138.9, H31 108.1
C12: C11 138.9, C13 139.1, H32 108.0
C13: C12 139.1, C14 139.0, H33 108.1
C14: C9 140.0, C13 139.0, H34 108.2

Aromatic bonds: C9:C10, C9:C14, C10:C11, C11:C12, C12:C13, C13:C14

C5 [C@H]: H24, C6, C9 anticlockwise seen from Si2

SMILES: C[Si](C)(C)[C@H](CCO)c1ccccc1

C1: at (121.9, -0.5, -370.2)
C2: at (134.3, -7.5, -250.5)
C3: at (147.8, -21.0, -104.7)
N4: at (92.7, -146.1, -52.8)
C5: at (162.4, -262.7, -104.8)
C6: at (-47.1, -157.3, -61.5)
C7: at (-138.7, -75.3, -7.1)
C8: at (-119.0, 39.1, 82.5)
C9: at (-217.4, 138.4, 88.9)
C10: at (-206.0, 246.5, 175.2)
C11: at (-94.9, 253.8, 257.3)
F12: at (-82.9, 357.6, 341.7)
C13: at (3.9, 157.0, 255.7)
C14: at (-8.6, 50.1, 167.9)
H15: at (110.7, 7.4, -475.5)
H16: at (253.4, -16.7, -77.6)
H17: at (98.4, 62.9, -56.2)
H18: at (148.1, -275.5, -212.7)
H19: at (269.0, -252.4, -84.9)
H20: at (126.7, -351.7, -53.5)
H21: at (-83.0, -242.1, -118.9)
H22: at (-241.7, -97.6, -32.0)
H23: at (-304.2, 130.9, 24.7)
H24: at (-281.3, 323.8, 179.9)
H25: at (88.4, 165.6, 322.5)
H26: at (67.4, -26.9, 166.0)

Bonds of each atom but hydrogen, with their lengths:
C1: C2 120.5, H15 106.2
C2: C1 120.5, C3 147.0
C3: C2 147.0, N4 146.2, H16 109.1, H17 108.8
N4: C3 146.2, C5 145.5, C6 140.5
C5: N4 145.5, H18 109.6, H19 108.9, H20 108.8
C6: N4 140.5, C7 134.4, H21 108.5
C7: C6 134.4, C8 146.6, H22 108.3
C8: C7 146.6, C9 139.9, C14 140.0
C9: C8 139.9, C10 138.8, H23 108.2
C10: C9 138.8, C11 138.3, H24 108.0
C11: C10 138.3, F12 134.3, C13 138.3
F12: C11 134.3
C13: C11 138.3, C14 138.9, H25 108.1
C14: C8 140.0, C13 138.9, H26 108.2

Double bond: C6=C7
Triple bond: C1#C2
Aromatic bonds: C8:C9, C8:C14, C9:C10, C10:C11, C11:C13, C13:C14

C6=C7 Z: N4 and C8 on the same side

SMILES: C#CCN(C)/C=C\c1ccc(F)cc1

C1: at (-237.7, -246.3, -175.0)
C2: at (-115.0, -200.5, -249.2)
O3: at (-79.4, -252.7, -352.9)
C4: at (-34.8, -88.0, -194.1)
C5: at (-64.2, -23.4, -80.9)
C6: at (22.0, 87.3, -33.9)
O7: at (121.0, 127.8, -88.9)
O8: at (-27.0, 137.2, 81.9)
C9: at (45.9, 244.0, 140.1)
S10: at (144.0, 193.6, 284.9)
C11: at (234.1, 60.7, 205.2)
O12: at (52.1, 130.9, 382.2)
H13: at (-211.2, -280.0, -74.8)
H14: at (-308.8, -164.4, -164.4)
H15: at (-283.6, -327.7, -230.0)
H16: at (52.1, -59.5, -252.0)
H17: at (-149.7, -48.3, -19.6)
H18: at (-26.7, 315.1, 178.6)
H19: at (113.0, 290.2, 67.8)
H20: at (163.2, -16.2, 175.2)
H21: at (301.8, 21.0, 280.3)
H22: at (289.3, 99.3, 119.7)

Bonds of each atom but hydrogen, with their lengths:
C1: C2 150.5, H13 109.0, H14 109.0, H15 108.4
C2: C1 150.5, O3 121.4, C4 148.7
O3: C2 121.4
C4: C2 148.7, C5 133.6, H16 108.2
C5: C4 133.6, C6 148.0, H17 108.1
C6: C5 148.0, O7 120.3, O8 135.3
O7: C6 120.3
O8: C6 135.3, C9 141.8
C9: O8 141.8, S10 182.0, H18 108.7, H19 108.9
S10: C9 182.0, C11 179.3, O12 147.8
C11: S10 179.3, H20 108.8, H21 108.6, H22 108.8
O12: S10 147.8

Double bonds: C2=O3, C4=C5, C6=O7, S10=O12

C4=C5 E: C2 and C6 on opposite sides

SMILES: CC(=O)/C=C/C(=O)OC[S@](C)=O